**Reaction thermochemistry (computed, isolated molecules, 298.15 K, ±0.7 kcal/mol)**

reaction	type	ΔH (kcal/mol)
C#Cc1ccc(CO)nc1 + chlorine (ClCl) ⇌ C#Cc1ccc(C(O)Cl)nc1 + hydrogen chloride (Cl)	chlorination of a saturated carbon	-33.2
O=C(O)CNOc1ccccc1 + chlorine (ClCl) ⇌ O=C(O)C(Cl)NOc1ccccc1 + hydrogen chloride (Cl)	chlorination of a saturated carbon	-26.8
CCOC1CCCOC1 + chlorine (ClCl) ⇌ CCOC1COCCC1Cl + hydrogen chloride (Cl)	chlorination of a saturated carbon	-30.8
COCNc1cccc(F)c1 + nitric acid (O[N+](=O)[O-]) ⇌ COCNc1cccc(F)c1[N+](=O)[O-] + water (O)	nitration of the aromatic ring with nitric acid	-25.3
CC(=O)OC1C=CC1 + hydrogen chloride (Cl) ⇌ CC(=O)OC1CC(Cl)C1	addition of hydrogen chloride to the C=C bond	-21.0
N#CC1CCC(=O)C(C2CC2)C1 + methylamine (CN) ⇌ CN=C1CCC(C#N)CC1C1CC1 + water (O)	imine formation with methylamine	-0.3
CC(C)(C)C1=CCCC1 + hydrogen bromide (Br) ⇌ CC(C)(C)C1(Br)CCCC1	addition of hydrogen bromide to the C=C bond	-14.1
C[Si](C)(C)CC(Cl)Oc1ccccc1 + chlorine (ClCl) ⇌ C[Si](C)(C)C(Cl)C(Cl)Oc1ccccc1 + hydrogen chloride (Cl)	chlorination of a saturated carbon	-26.2
CC(=O)NC1CCC=C1CCl + bromine (BrBr) ⇌ CC(=O)NC1CCC(Br)C1(Br)CCl	addition of bromine to the C=C bond	-27.7
CCOC(=O)C(N)CN + water (O) ⇌ ethanol (CCO) + NCC(N)C(=O)O	hydrolysis of the C(=O)-O bond	2.9